Calculated positions (Å), a relaxed molecule. Atoms in the order of the SMILES, hydrogens last

**C#CCCC(N)(O)O**

atom x y z
C1 -2.489 1.499 -0.039
C2 -1.607 1.022 0.632
C3 -0.535 0.451 1.448
C4 0.817 0.360 0.740
C5 0.878 -0.667 -0.384
N6 0.089 -0.413 -1.570
O7 2.223 -0.702 -0.776
O8 0.446 -1.886 0.154
H9 -3.268 1.922 -0.624
H10 -0.420 1.072 2.337
H11 -0.831 -0.542 1.785
H12 1.572 0.070 1.469
H13 1.103 1.328 0.331
H14 -0.883 -0.282 -1.320
H15 0.403 0.446 -2.004
H16 2.262 -1.219 -1.586
H17 0.243 -2.460 -0.591

Bonds of each atom but hydrogen, with their lengths:
C1: C2 1.207, H9 1.062
C2: C1 1.207, C3 1.463
C3: C2 1.463, C4 1.529, H10 1.090, H11 1.090
C4: C3 1.529, C5 1.524, H12 1.089, H13 1.089
C5: C4 1.524, N6 1.447, O7 1.401, O8 1.401
N6: C5 1.447, H14 1.012, H15 1.012
O7: C5 1.401, H16 0.962
O8: C5 1.401, H17 0.962

Triple bond: C1#C2

Angles: C1–C2–C3 180°, C2–C3–C4 114°, C3–C4–C5 115°, C4–C5–N6 118°, C4–C5–O7 105°, C4–C5–O8 107°, N6–C5–O7 107°, N6–C5–O8 107°, O7–C5–O8 112°